## Conformers, computed (gas phase, atoms numbered as in the SMILES, hydrogens last, from a machine-learned potential, ±0.1 kcal/mol)

### CS[C@@H]1C[C@@H](C2CC2)CO1

conformer: shape | energy above the lowest (kcal/mol)
- 1: C1-S2-C3-C4 179°; C4-C5-C6-C7 -155° | 0.00
- 2: C1-S2-C3-C4 175°; C4-C5-C6-C7 -155° | 0.25
- 3: C1-S2-C3-C4 178°; C4-C5-C6-C7 86° | 0.92
- 4: C1-S2-C3-C4 174°; C4-C5-C6-C7 45° | 1.32
- 5: C1-S2-C3-C4 58°; C4-C5-C6-C7 -157° | 2.28

### CS[C@@H]1C[C@H](C2CC2)CO1

- 1: C1-S2-C3-C4 -179°; C4-C5-C6-C7 88° | 0.00
- 2: C1-S2-C3-C4 179°; C4-C5-C6-C7 -41° | 0.82
- 3: C1-S2-C3-C4 179°; C4-C5-C6-C7 156° | 1.65
- 4: C1-S2-C3-C4 65°; C4-C5-C6-C7 157° | 2.21
- 5: C1-S2-C3-C4 61°; C4-C5-C6-C7 154° | 2.65